A relaxed molecule: calculated positions (Å); atoms in the order of the SMILES, hydrogens last

atom  x (Å)  y (Å)  z (Å)
C1    0.48   -1.03  2.10
S2    -0.29  0.55   1.69
C3    -1.06  0.10   0.16
C4    -1.22  1.17   -0.89
C5    -0.29  0.02   -1.14
C6    1.19   0.25   -1.21
H7    0.99   -0.90  3.05
H8    -0.27  -1.81  2.21
H9    1.20   -1.31  1.34
H10   -1.89  -0.59  0.27
H11   -0.75  2.13   -0.67
H12   -2.16  1.22   -1.42
H13   -0.67  -0.74  -1.82
H14   1.51   0.96   -0.44
H15   1.74   -0.68  -1.05
H16   1.47   0.65   -2.18

SMILES: CS[C@H]1C[C@H]1C